Computed conformers of CC(C)(C)COC(=N)CC(F)(F)F (gas phase, atoms numbered as in the SMILES, hydrogens last, machine-learned potential, ±0.1 kcal/mol):

conformer: shape, relative energy (kcal/mol)
1: C1-C2-C5-O6 -180°; C2-C5-O6-C7 176°; C5-O6-C7-N8 2°; O6-C7-C9-C10 95°; C7-C9-C10-F11 -178°, 0.00
2: C1-C2-C5-O6 -178°; C2-C5-O6-C7 -179°; C5-O6-C7-N8 -1°; O6-C7-C9-C10 -104°; C7-C9-C10-F11 176°, 0.04
3: C1-C2-C5-O6 61°; C2-C5-O6-C7 -111°; C5-O6-C7-N8 2°; O6-C7-C9-C10 95°; C7-C9-C10-F11 64°, 1.33
4: C1-C2-C5-O6 -60°; C2-C5-O6-C7 178°; C5-O6-C7-N8 3°; O6-C7-C9-C10 75°; C7-C9-C10-F11 -64°, 1.46